## Vibrations, calculated (isolated molecules, harmonic)

### CCO[C@@H]1CCC[C@@H](/N=C/c2cc(C(N)=O)c3ccccc3c2)C1, C20H24N2O2

Vibrational wavenumbers, cm⁻¹: 15, 27, 35, 46, 57, 74, 79, 98, 106, 159, 170, 178, 193, 203, 223, 258, 282, 315, 329, 340, 346, 365, 375, 398, 409, 432, 455, 460, 490, 497, 517, 532, 552, 571, 593, 612, 640, 659, 679, 712, 750, 768, 794, 797, 805, 824, 828, 869, 875, 875, 901, 902, 911, 929, 954, 974, 978, 982, 989, 998, 1004, 1021, 1052, 1058, 1070, 1095, 1105, 1111, 1112, 1141, 1152, 1161, 1172, 1178, 1195, 1205, 1227, 1229, 1247, 1266, 1289, 1292, 1318, 1331, 1343, 1350, 1364, 1369, 1378, 1384, 1386, 1393, 1400, 1408, 1408, 1419, 1422, 1438, 1463, 1478, 1486, 1488, 1492, 1497, 1503, 1510, 1528, 1548, 1621, 1624, 1646, 1670, 1697, 1757, 2984, 3004, 3009, 3011, 3030, 3034, 3036, 3043, 3047, 3079, 3079, 3088, 3091, 3096, 3121, 3128, 3162, 3176, 3189, 3204, 3210, 3216, 3589, 3725
Zero-point energy: 255.9 kcal/mol
Entropy at 298.15 K (vibrations below 60 cm^-1 counted as 60): 648.3 J/(mol K)
Rotational constants (GHz): 0.526, 0.083, 0.077

### CCO[C@@H]1CCC[C@H](/N=C/c2cc(C(N)=O)c3ccccc3c2)C1, C20H24N2O2

Vibrational wavenumbers, cm⁻¹: 12, 25, 37, 46, 52, 67, 77, 96, 120, 122, 150, 167, 200, 211, 219, 250, 255, 304, 306, 317, 342, 346, 371, 379, 413, 432, 439, 464, 480, 495, 501, 528, 547, 565, 578, 594, 628, 637, 656, 716, 759, 769, 790, 804, 807, 824, 858, 877, 879, 888, 903, 918, 928, 944, 957, 971, 984, 989, 991, 1005, 1024, 1050, 1052, 1059, 1084, 1106, 1109, 1119, 1140, 1152, 1164, 1171, 1177, 1183, 1192, 1197, 1229, 1232, 1240, 1275, 1282, 1284, 1299, 1309, 1334, 1345, 1358, 1368, 1379, 1381, 1383, 1392, 1397, 1406, 1409, 1414, 1434, 1443, 1461, 1488, 1491, 1492, 1492, 1497, 1509, 1511, 1533, 1547, 1619, 1624, 1646, 1667, 1698, 1753, 2937, 2950, 2985, 3006, 3022, 3026, 3035, 3035, 3045, 3049, 3081, 3086, 3091, 3099, 3128, 3136, 3179, 3182, 3189, 3190, 3205, 3217, 3588, 3724
Zero-point energy: 255.6 kcal/mol
Entropy at 298.15 K (vibrations below 60 cm^-1 counted as 60): 656.2 J/(mol K)
Rotational constants (GHz): 0.469, 0.078, 0.074

### CCO[C@@H]1CCC[C@H](/N=C\c2cc(C(N)=O)c3ccccc3c2)C1, C20H24N2O2

Vibrational wavenumbers, cm⁻¹: 12, 24, 38, 45, 61, 76, 86, 96, 111, 135, 152, 182, 199, 207, 238, 253, 266, 300, 309, 332, 344, 362, 375, 385, 397, 436, 460, 471, 484, 492, 502, 517, 554, 572, 582, 600, 617, 647, 669, 724, 764, 774, 780, 807, 812, 824, 857, 876, 881, 884, 903, 914, 923, 936, 950, 957, 970, 976, 983, 1006, 1022, 1034, 1052, 1058, 1082, 1088, 1100, 1120, 1144, 1146, 1162, 1168, 1175, 1186, 1193, 1196, 1225, 1237, 1243, 1269, 1285, 1293, 1300, 1312, 1335, 1344, 1364, 1378, 1380, 1385, 1390, 1395, 1399, 1402, 1411, 1417, 1435, 1443, 1456, 1488, 1491, 1492, 1494, 1497, 1509, 1512, 1533, 1546, 1619, 1623, 1643, 1668, 1685, 1754, 2946, 2984, 2995, 3016, 3026, 3032, 3038, 3043, 3049, 3076, 3082, 3084, 3093, 3097, 3129, 3136, 3171, 3174, 3189, 3190, 3205, 3233, 3600, 3738
Zero-point energy: 255.9 kcal/mol
Entropy at 298.15 K (vibrations below 60 cm^-1 counted as 60): 649.6 J/(mol K)
Rotational constants (GHz): 0.359, 0.110, 0.101